Calculated forces (±9 meV/Å), one bond to hydrogen stretched or pressed. Atoms in the order of the SMILES, hydrogens last

molecule,bond,relaxed length (Å),length (Å),"force on H, away from its neighbour (meV/Å)",energy above the relaxed shape (meV)
CC#CCSSCS(C)(=O)=O,C1–H12,1.089,1.001,3729,149
NCC(=O)C[N+](=O)[O-],C5–H13,1.086,1.303,-4114,547
COC[C@H]1C[C@@H]1c1ccc(OC)cc1,C12–H28,1.091,1.418,-4319,963
C#CC(=N)CC=C,C6–H12,1.083,0.997,3836,153